Isomers, calculated (gas phase, 298.15 K)

**C4H9NO3 (±0.016 eV)**

isomer: ΔH relative to the lowest isomer listed (eV)
COC[C@H](N)C(=O)O: 0.492
C[C@H](N)C(=O)OCO: 0.182
COC(=O)C[C@H](N)O: 0.149
CC(C)N(O)C(=O)O: 1.142
CC(=O)O[C@H](O)CN: 0.000

**C7H9NO (±0.008 eV)**

CC(=O)[C@H]1C[C@@H]1CC#N: 0.000
CC(=O)[C@H]1C[C@H]1CC#N: 0.012

**C6H13NS (±0.008 eV)**

C[C@H]1CS[C@@H](CN)C1: 0.002
C[C@H]1CS[C@H](CN)C1: 0.000

**C10H22N2 (±0.01 eV)**

CC(C)(C)[C@H]1CCCC[C@H]1NN: 0.000
CC(C)(C)[C@H]1CCCC[C@@H]1NN: 0.091